A distorted molecule: calculated positions (Å) and forces (kcal/mol/Å, ±0.2); atoms in the order of the SMILES, hydrogens last

CC(=O)OCC(=O)SCBr:

Energy above the relaxed shape: 139.0 kcal/mol

Positions:
C1 0.106 -0.199 -2.922
C2 0.103 0.576 -1.707
O3 -0.659 1.327 -1.738
O4 1.036 0.360 -0.885
C5 1.009 1.141 0.249
C6 0.177 0.457 1.422
O7 0.017 1.172 2.265
S8 -0.189 -0.952 0.826
C9 -1.307 -1.416 2.482
Br10 -0.205 -1.972 3.998
H11 1.196 -0.143 -3.331
H12 -0.159 -1.390 -2.586
H13 -0.632 -0.079 -3.844
H14 2.258 0.874 0.687
H15 0.856 2.182 -0.055
H16 -1.664 -0.369 2.867
H17 -2.145 -2.073 2.085

Forces:
C1 43.0 -154.1 -78.4
C2 162.5 -227.2 -120.6
O3 -301.6 335.1 65.1
O4 72.5 -40.7 29.3
C5 116.7 -23.5 48.1
C6 93.0 55.4 -196.9
O7 -56.3 109.7 213.4
S8 -85.2 -156.9 43.6
C9 -4.4 47.9 -25.3
Br10 -11.8 -7.9 -19.4
H11 -41.6 -16.9 9.1
H12 28.5 65.8 -23.5
H13 31.3 17.1 60.4
H14 -83.4 35.3 -24.8
H15 -5.0 -3.9 22.6
H16 10.1 -47.5 -26.9
H17 31.8 12.3 24.2